Computed electron affinities of radicals (gas phase, 298.15 K, from a machine-learned potential, ±0.02 eV)

radical,anion,electron affinity (eV)
O=C(O)[CH]C#CCC1CC1,O=C(O)[CH-]C#CCC1CC1,2.016
COCC([O])c1ccco1,COCC([O-])c1ccco1,2.322
[O]C(=O)CC#CCC1CC1,O=C([O-])CC#CCC1CC1,3.650